**Vibrations of O=C(N[C@H]1CCN[C@H](CO)CC1)[C@@H]1CCC[C@@H]1Cl, C13H23ClN2O2, calculated (gas phase, harmonic)**

Harmonic vibrations (cm^-1): 21, 27, 40, 64, 79, 90, 113, 132, 145, 167, 180, 202, 247, 255, 264, 322, 334, 355, 387, 426, 437, 455, 467, 496, 522, 564, 586, 606, 644, 702, 737, 749, 779, 795, 804, 852, 871, 882, 904, 908, 934, 954, 969, 974, 1019, 1026, 1030, 1052, 1064, 1086, 1102, 1117, 1118, 1129, 1145, 1155, 1166, 1194, 1213, 1216, 1239, 1249, 1256, 1266, 1274, 1282, 1290, 1295, 1308, 1320, 1322, 1335, 1344, 1350, 1359, 1368, 1379, 1392, 1395, 1399, 1402, 1423, 1449, 1480, 1487, 1488, 1495, 1498, 1504, 1510, 1518, 1524, 1553, 1728, 2978, 3010, 3017, 3022, 3034, 3037, 3039, 3051, 3053, 3054, 3062, 3067, 3077, 3091, 3093, 3096, 3105, 3121, 3134, 3154, 3523, 3645, 3731
Zero-point energy: 950.7 kJ/mol
Entropy at 298.15 K (vibrations below 60 cm^-1 counted as 60): 578.2 J/(mol K)
Rotational constants (GHz): 0.974, 0.152, 0.143